Electron affinities of radicals, computed (isolated molecules, 298.15 K, ±0.02 eV)

{"radical": "FC(F)(F)c1occc1OC12CCCCC[N]C1CCC2", "anion": "FC(F)(F)c1occc1OC12CCCCC[N-]C1CCC2", "electron_affinity_ev": 1.290}
{"radical": "CS(=O)(=O)CCc1cccc(C[NH])c1", "anion": "CS(=O)(=O)CCc1cccc(C[NH-])c1", "electron_affinity_ev": 1.501}
{"radical": "COCCC([NH])(O)CC(C)=O", "anion": "COCCC([NH-])(O)CC(C)=O", "electron_affinity_ev": 1.706}
{"radical": "CS(=O)(=O)[CH]Cc1cccc(CN)c1", "anion": "CS(=O)(=O)[CH-]Cc1cccc(CN)c1", "electron_affinity_ev": 2.202}
{"radical": "[CH2]S(=O)(=O)CCc1cccc(CN)c1", "anion": "[CH2-]S(=O)(=O)CCc1cccc(CN)c1", "electron_affinity_ev": 2.281}
{"radical": "COCCC(N)(O)[CH]C(C)=O", "anion": "COCCC(N)(O)[CH-]C(C)=O", "electron_affinity_ev": 2.451}
{"radical": "[CH2]C(=O)CC(N)(O)CCOC", "anion": "[CH2-]C(=O)CC(N)(O)CCOC", "electron_affinity_ev": 2.478}
{"radical": "COCCC(N)([O])CC(C)=O", "anion": "COCCC(N)([O-])CC(C)=O", "electron_affinity_ev": 2.640}
{"radical": "CP(CC#N)n1cncc1[S]", "anion": "CP(CC#N)n1cncc1[S-]", "electron_affinity_ev": 2.775}
{"radical": "CP([CH]C#N)n1cncc1S", "anion": "CP([CH-]C#N)n1cncc1S", "electron_affinity_ev": 2.891}
{"radical": "N#Cc1ccc(C=CC([O])=O)cc1", "anion": "N#Cc1ccc(C=CC(=O)[O-])cc1", "electron_affinity_ev": 3.876}